Conformers, calculated (isolated molecules, atoms numbered as in the SMILES, hydrogens last, ±0.1 kcal/mol)

**CC(=O)N[N@@]1C[C@H]1N**

| conformer | shape | ΔE (kcal/mol) |
| --- | --- | --- |
| 1 | C1-C2-N4-N5 -19°; C2-N4-N5-C6 155°; C6-C7-N8-H16 173° | 0.00 |
| 2 | C1-C2-N4-N5 -160°; C2-N4-N5-C6 -145°; C6-C7-N8-H16 25° | 0.30 |
| 3 | C1-C2-N4-N5 22°; C2-N4-N5-C6 -171°; C6-C7-N8-H16 35° | 1.44 |
| 4 | C1-C2-N4-N5 -26°; C2-N4-N5-C6 97°; C6-C7-N8-H16 31° | 2.05 |

**C=C(O)CO/C=C\c1ccccc1**

| conformer | shape | ΔE (kcal/mol) |
| --- | --- | --- |
| 1 | C1-C2-O3-H16 -164°; C1-C2-C4-O5 139°; C2-C4-O5-C6 -72°; C4-O5-C6-C7 174°; C6-C7-C8-C9 -176° | 0.00 |
| 2 | C1-C2-O3-H16 2°; C1-C2-C4-O5 4°; C2-C4-O5-C6 82°; C4-O5-C6-C7 -164°; C6-C7-C8-C9 177° | 0.39 |
| 3 | C1-C2-O3-H16 -161°; C1-C2-C4-O5 138°; C2-C4-O5-C6 166°; C4-O5-C6-C7 171°; C6-C7-C8-C9 176° | 0.71 |
| 4 | C1-C2-O3-H16 161°; C1-C2-C4-O5 -139°; C2-C4-O5-C6 -163°; C4-O5-C6-C7 -179°; C6-C7-C8-C9 -171° | 0.72 |
| 5 | C1-C2-O3-H16 1°; C1-C2-C4-O5 4°; C2-C4-O5-C6 -177°; C4-O5-C6-C7 -177°; C6-C7-C8-C9 6° | 1.38 |

**Cc1ccc(NCC2(C(=O)Nc3cnccn3)CSC2)c(N)c1**

| conformer | shape | ΔE (kcal/mol) |
| --- | --- | --- |
| 1 | C4-C5-N6-C7 98°; C5-N6-C7-C8 168°; N6-C7-C8-C9 63°; C7-C8-C9-O10 4°; C8-C9-N11-C12 -179°; hydrogen bond N6-H···O10 2.21 Å | 0.00 |
| 2 | C4-C5-N6-C7 62°; C5-N6-C7-C8 88°; N6-C7-C8-C9 64°; C7-C8-C9-O10 81°; C8-C9-N11-C12 173° | 0.79 |
| 3 | C4-C5-N6-C7 -87°; C5-N6-C7-C8 -176°; N6-C7-C8-C9 69°; C7-C8-C9-O10 5°; C8-C9-N11-C12 -179°; hydrogen bond N22-H···O10 2.25 Å | 1.27 |
| 4 | C4-C5-N6-C7 -13°; C5-N6-C7-C8 -173°; N6-C7-C8-C9 -172°; C7-C8-C9-O10 98°; C8-C9-N11-C12 178° | 2.69 |
| 5 | C4-C5-N6-C7 -10°; C5-N6-C7-C8 -174°; N6-C7-C8-C9 -172°; C7-C8-C9-O10 96°; C8-C9-N11-C12 177° | 2.73 |

**C#CCSC(=O)CCC#N**

| conformer | shape | ΔE (kcal/mol) |
| --- | --- | --- |
| 1 | C2-C3-S4-C5 82°; C3-S4-C5-O6 4°; S4-C5-C7-C8 -168°; C5-C7-C8-C9 -179° | 0.00 |
| 2 | C2-C3-S4-C5 -180°; C3-S4-C5-O6 0°; S4-C5-C7-C8 178°; C5-C7-C8-C9 -180° | 0.04 |
| 3 | C2-C3-S4-C5 -176°; C3-S4-C5-O6 -2°; S4-C5-C7-C8 155°; C5-C7-C8-C9 -70° | 0.38 |
| 4 | C2-C3-S4-C5 -177°; C3-S4-C5-O6 0°; S4-C5-C7-C8 41°; C5-C7-C8-C9 62° | 1.99 |
| 5 | C2-C3-S4-C5 -176°; C3-S4-C5-O6 1°; S4-C5-C7-C8 48°; C5-C7-C8-C9 61° | 2.01 |

**O=C(O[C@@]12CCCC[C@@H]1CNCO2)[C@@H]1CCN[C@@H]1CCO**

| conformer | shape | ΔE (kcal/mol) |
| --- | --- | --- |
| 1 | O1-C2-O3-C4 1°; C2-O3-C4-C5 -66°; O1-C2-C14-C15 157°; N17-C18-C19-C20 59°; C18-C19-C20-O21 -70°; O3 on C4 equatorial; O13 on C4 axial; C10 on C9 equatorial; O3 on C4 axial; C5 on C4 equatorial; C8 on C9 axial; hydrogen bond O21-H···N17 1.96 Å | 0.00 |
| 2 | O1-C2-O3-C4 -8°; C2-O3-C4-C5 -63°; O1-C2-C14-C15 -2°; N17-C18-C19-C20 -60°; C18-C19-C20-O21 -179°; O3 on C4 equatorial; O13 on C4 axial; C10 on C9 equatorial; O3 on C4 axial; C5 on C4 equatorial; C8 on C9 axial | 4.07 |
| 3 | O1-C2-O3-C4 0°; C2-O3-C4-C5 59°; O1-C2-C14-C15 166°; N17-C18-C19-C20 -62°; C18-C19-C20-O21 -134°; O3 on C4 equatorial; O13 on C4 axial; C10 on C9 equatorial; O3 on C4 axial; C5 on C4 equatorial; C8 on C9 axial; hydrogen bond O21-H···O1 2.12 Å | 4.40 |
| 4 | O1-C2-O3-C4 7°; C2-O3-C4-C5 172°; O1-C2-C14-C15 -166°; N17-C18-C19-C20 60°; C18-C19-C20-O21 58° | 7.37 |

**O=C(O[C@@]12CCCC[C@@H]1CNCO2)[C@@H]1CCN[C@H]1CCO**

| conformer | shape | ΔE (kcal/mol) |
| --- | --- | --- |
| 1 | O1-C2-O3-C4 1°; C2-O3-C4-C5 59°; O1-C2-C14-C15 6°; N17-C18-C19-C20 -44°; C18-C19-C20-O21 -45°; O3 on C4 equatorial; O13 on C4 axial; C10 on C9 equatorial; O3 on C4 axial; C5 on C4 equatorial; C8 on C9 axial | 0.00 |
| 2 | O1-C2-O3-C4 2°; C2-O3-C4-C5 58°; O1-C2-C14-C15 44°; N17-C18-C19-C20 179°; C18-C19-C20-O21 55°; O3 on C4 equatorial; O13 on C4 axial; C10 on C9 equatorial; O3 on C4 axial; C5 on C4 equatorial; C8 on C9 axial | 2.90 |
| 3 | O1-C2-O3-C4 -8°; C2-O3-C4-C5 63°; O1-C2-C14-C15 -149°; N17-C18-C19-C20 -166°; C18-C19-C20-O21 68°; O3 on C4 equatorial; O13 on C4 axial; C10 on C9 equatorial; O3 on C4 axial; C5 on C4 equatorial; C8 on C9 axial | 3.77 |
| 4 | O1-C2-O3-C4 -6°; C2-O3-C4-C5 65°; O1-C2-C14-C15 -164°; N17-C18-C19-C20 -171°; C18-C19-C20-O21 177°; O3 on C4 equatorial; O13 on C4 axial; C10 on C9 equatorial; O3 on C4 axial; C5 on C4 equatorial; C8 on C9 axial | 3.81 |
| 5 | O1-C2-O3-C4 -1°; C2-O3-C4-C5 64°; O1-C2-C14-C15 -148°; N17-C18-C19-C20 -175°; C18-C19-C20-O21 -76°; hydrogen bond O21-H···O1 1.90 Å | 3.85 |